**Binding of pairs of molecules, computed (gas phase, best geometry found, against the relaxed molecules far apart, machine-learned potential, ±0.1 kcal/mol)**

pair: energy gained on contact (kcal/mol)
- N[C@@H]1CSCS1 with furan, c1ccoc1: 4.0
- N[C@@H]1CCO1 with hydrogen bromide, Br: 8.1

22
N[C@@H]1CSCS1 and c1ccoc1, energy gained on contact 4.0 kcal/mol
N 1.422 0.247 -1.254
C 0.899 -0.817 -0.442
C 1.773 -2.056 -0.550
S 1.408 -2.833 -2.137
C -0.366 -2.853 -1.817
S -0.820 -1.375 -0.852
H 1.455 -0.053 -2.221
H 0.809 1.050 -1.201
H 0.842 -0.478 0.591
H 1.564 -2.753 0.259
H 2.824 -1.777 -0.542
H -0.642 -3.745 -1.259
H -0.884 -2.840 -2.772
C -0.826 2.713 2.439
C -2.053 2.098 2.024
C -1.850 1.670 0.756
O -0.587 1.973 0.347
C 0.021 2.607 1.388
H -0.609 3.169 3.387
H -2.958 1.991 2.594
H -2.459 1.151 0.040
H 1.038 2.910 1.221

14
N[C@@H]1CCO1 and Br, energy gained on contact 8.1 kcal/mol
N -1.405 -1.163 0.093
C -0.692 -0.087 0.641
C -0.503 1.155 -0.228
C 0.971 1.087 0.168
O 0.791 -0.241 0.733
H -1.465 -1.955 0.714
H -1.043 -1.457 -0.803
H -1.056 0.119 1.646
H -0.669 0.930 -1.279
H -1.066 2.038 0.057
H 1.268 1.792 0.943
H 1.704 1.077 -0.635
Br 1.796 -2.014 -1.623
H 1.367 -1.280 -0.428